**Conformers (computed, gas phase, atoms numbered as in the SMILES, hydrogens last, machine-learned potential, ±0.4 kJ/mol)**

CP(C)[C@@H](N[C@@H]1CO1)C(=O)O:

conformer	shape	relative energy (kJ/mol)
1	C1-P2-C4-N5 -87°; P2-C4-N5-C6 -153°; C4-N5-C6-C7 145°; P2-C4-C9-O10 77°; C4-C9-O11-H23 -4°; hydrogen bond O11-H···N5 1.97 Å	0.0
2	C1-P2-C4-N5 78°; P2-C4-N5-C6 -176°; C4-N5-C6-C7 34°; P2-C4-C9-O10 97°; C4-C9-O11-H23 -180°	6.4
3	C1-P2-C4-N5 81°; P2-C4-N5-C6 -131°; C4-N5-C6-C7 148°; P2-C4-C9-O10 73°; C4-C9-O11-H23 -5°; hydrogen bond O11-H···N5 1.94 Å	6.9
4	C1-P2-C4-N5 -44°; P2-C4-N5-C6 -162°; C4-N5-C6-C7 148°; P2-C4-C9-O10 -100°; C4-C9-O11-H23 -176°	9.6
5	C1-P2-C4-N5 -43°; P2-C4-N5-C6 -163°; C4-N5-C6-C7 -95°; P2-C4-C9-O10 -96°; C4-C9-O11-H23 -176°	11.0

CP(C)N[C@@H](C(=O)O)C(F)(F)F:

conformer	shape	relative energy (kJ/mol)
1	C1-P2-N4-C5 -149°; P2-N4-C5-C6 152°; N4-C5-C6-O7 30°; C5-C6-O8-H21 -178°; N4-C5-C9-F10 62°	0.0
2	C1-P2-N4-C5 -101°; P2-N4-C5-C6 94°; N4-C5-C6-O7 23°; C5-C6-O8-H21 -179°; N4-C5-C9-F10 -58°	0.2
3	C1-P2-N4-C5 61°; P2-N4-C5-C6 94°; N4-C5-C6-O7 -129°; C5-C6-O8-H21 -180°; N4-C5-C9-F10 -53°	4.2
4	C1-P2-N4-C5 59°; P2-N4-C5-C6 99°; N4-C5-C6-O7 -123°; C5-C6-O8-H21 -179°; N4-C5-C9-F10 -52°	4.2
5	C1-P2-N4-C5 43°; P2-N4-C5-C6 119°; N4-C5-C6-O7 -178°; C5-C6-O8-H21 0°; N4-C5-C9-F10 -62°	8.6

CP(C)N[C@@H](C(=O)O)[N+](=O)[O-]:

conformer	shape	relative energy (kJ/mol)
1	C1-P2-N4-C5 -144°; P2-N4-C5-C6 160°; N4-C5-C6-O7 47°; C5-C6-O8-H20 180°; N4-C5-N9-O10 14°	0.0
2	C1-P2-N4-C5 -162°; P2-N4-C5-C6 170°; N4-C5-C6-O7 5°; C5-C6-O8-H20 -178°; N4-C5-N9-O10 -52°	2.8
3	C1-P2-N4-C5 38°; P2-N4-C5-C6 158°; N4-C5-C6-O7 57°; C5-C6-O8-H20 178°; N4-C5-N9-O10 173°	4.6
4	C1-P2-N4-C5 37°; P2-N4-C5-C6 156°; N4-C5-C6-O7 153°; C5-C6-O8-H20 8°; N4-C5-N9-O10 143°	12.5

CP(C)N[C@@H](C(=O)O)c1ccccc1:

conformer	shape	relative energy (kJ/mol)
1	C1-P2-N4-C5 93°; P2-N4-C5-C6 175°; N4-C5-C6-O7 29°; C5-C6-O8-H23 -176°; N4-C5-C9-C10 109°	0.0
2	C1-P2-N4-C5 -38°; P2-N4-C5-C6 154°; N4-C5-C6-O7 8°; C5-C6-O8-H23 -178°; N4-C5-C9-C10 140°	0.8
3	C1-P2-N4-C5 -56°; P2-N4-C5-C6 102°; N4-C5-C6-O7 -167°; C5-C6-O8-H23 -5°; N4-C5-C9-C10 99°	5.3
4	C1-P2-N4-C5 -166°; P2-N4-C5-C6 164°; N4-C5-C6-O7 -141°; C5-C6-O8-H23 178°; N4-C5-C9-C10 116°	7.5